**Electron affinities of radicals, computed (isolated molecules, 298.15 K, ±0.7 kcal/mol)**

radical                                      anion                                         electron affinity (kcal/mol)
[CH2]C(=O)C1(P(C)C)C(Cl)COCCC1Br             [CH2-]C(=O)C1(P(C)C)C(Cl)COCCC1Br             62.5
[CH2]C(=O)C1(Sc2cnc(N(C)C)c3cn[nH]c23)CCCN1  [CH2-]C(=O)C1(Sc2cnc(N(C)C)c3cn[nH]c23)CCCN1  62.7
CC(=O)C1(Sc2cnc(N(C)C)c3c2[N]N=C3)CCCN1      CC(=O)C1(Sc2cnc(N(C)C)c3cn[n-]c23)CCCN1       71.8